Reaction energies (computed, isolated molecules, 298.15 K, from a machine-learned potential, ±0.03 eV)

| reaction | type | heat of reaction (eV) |
| --- | --- | --- |
| CCC(O)c1ccco1 + O=CO (formic acid) = O=C(O)CC(O)c1ccco1 + C (methane) | reverse of the exchange of groups with methane | -0.476 |
| O=C(O)CC(O)c1occc1Cl + Cl (hydrogen chloride) = O=C(O)CC(O)c1ccco1 + ClCl (chlorine) | reverse of the chlorination of the aromatic ring | 1.054 |
| C=CC(OC)[Si](C)(C)C + CC=CC(C)(C)C = C=CC(OCC=CC(C)(C)C)[Si](C)(C)C + C (methane) | reverse of the exchange of groups with methane | -0.253 |
| C=CC(OCCC(Br)C(C)(C)C)[Si](C)(C)C = C=CC(OCC=CC(C)(C)C)[Si](C)(C)C + Br (hydrogen bromide) | reverse of the addition of hydrogen bromide to the C=C bond | 0.729 |
| Cc1ncc(CN)nc1Cl + Cl (hydrogen chloride) = Cc1cnc(CN)cn1 + ClCl (chlorine) | reverse of the chlorination of the aromatic ring | 1.309 |
| CC(C)C(O)C(=O)OCSCCl + Cl (hydrogen chloride) = CSCOC(=O)C(O)C(C)C + ClCl (chlorine) | reverse of the chlorination of a saturated carbon | 1.116 |
| CC(C)C(O)C(=O)OCS(C)=O + O (water) = CSCOC(=O)C(O)C(C)C + OO (hydrogen peroxide) | reverse of the oxidation of the sulfur atom with hydrogen peroxide | 2.135 |
| Oc1ncc(Cl)cn1 + Br (hydrogen bromide) = Oc1ncc(Br)cn1 + Cl (hydrogen chloride) | reverse of the exchange of bromine for chlorine | -0.058 |
| O=[N+]([O-])c1nc(O)ncc1Br + O (water) = Oc1ncc(Br)cn1 + O[N+](=O)[O-] (nitric acid) | reverse of the nitration of the aromatic ring with nitric acid | 0.944 |
| NNCSC1CC(Cl)CO1 + Cl (hydrogen chloride) = NNCSC1CCCO1 + ClCl (chlorine) | reverse of the chlorination of a saturated carbon | 1.220 |
| NNCS(=O)C1CCCO1 + O (water) = NNCSC1CCCO1 + OO (hydrogen peroxide) | reverse of the oxidation of the sulfur atom with hydrogen peroxide | 2.172 |
| CN(C)C1CCCC(Cl)N1 + Cl (hydrogen chloride) = CN(C)C1CCCCN1 + ClCl (chlorine) | reverse of the chlorination of a saturated carbon | 1.637 |
| CN(C)C1(Cl)CCCCN1 + Cl (hydrogen chloride) = CN(C)C1CCCCN1 + ClCl (chlorine) | reverse of the chlorination of a saturated carbon | 1.629 |